A relaxed molecule, calculated positions (nm). Atoms in no particular order

| atom | x (nm) | y (nm) | z (nm) |
| --- | --- | --- | --- |
| H1 | 0.1184 | -0.1959 | 0.1572 |
| C2 | -0.2394 | 0.0773 | -0.1106 |
| C3 | 0.1794 | -0.1558 | -0.0383 |
| H4 | -0.0675 | 0.2065 | -0.0864 |
| H5 | -0.2637 | -0.0282 | -0.1026 |
| Cl6 | -0.3308 | 0.1617 | 0.0171 |
| N7 | 0.1677 | -0.1680 | -0.1527 |
| H8 | 0.2911 | -0.1606 | 0.1398 |
| H9 | -0.0374 | 0.0610 | -0.1806 |
| O10 | -0.0830 | -0.0674 | 0.0791 |
| O11 | 0.0831 | 0.0846 | 0.0651 |
| O12 | 0.2238 | 0.0629 | 0.2366 |
| C13 | -0.0356 | 0.0281 | 0.0248 |
| C14 | 0.1677 | 0.0109 | 0.1458 |
| C15 | 0.1915 | -0.1339 | 0.1055 |
| C16 | -0.0911 | 0.1007 | -0.0940 |
| H17 | -0.2741 | 0.1163 | -0.2056 |

Bonds of each atom but hydrogen, with their lengths:
C2: H5 0.1086, Cl6 0.1783, C16 0.1510, H17 0.1084
C3: N7 0.1156, C15 0.1460
Cl6: C2 0.1783
N7: C3 0.1156
O10: C13 0.1196
O11: C13 0.1375, C14 0.1382
O12: C14 0.1187
C13: O10 0.1196, O11 0.1375, C16 0.1499
C14: O11 0.1382, O12 0.1187, C15 0.1522
C15: H1 0.1089, C3 0.1460, H8 0.1087, C14 0.1522
C16: C2 0.1510, H4 0.1087, H9 0.1094, C13 0.1499

Double bonds: O10=C13, O12=C14
Triple bond: C3#N7

SMILES: N#CCC(=O)OC(=O)CCCl

Atoms in the order of the SMILES: N7, C3, C15, C14, O12, O11, C13, O10, C16, C2, Cl6